**Bond lengths and angles of CC(C)(C)CCCO[N+](=O)[O-] (calculated, gas phase, atoms numbered as in the SMILES, hydrogens last)**

bond: length (Å)
C1-C2: 1.527
C2-C3: 1.527
C2-C4: 1.527
C2-C5: 1.535
C5-C6: 1.524
C6-C7: 1.512
C7-O8: 1.444
O8-N9: 1.396
N9=O10: 1.199
N9-O11: 1.207

angle: value (degrees)
C1-C2-C3: 108.9
C1-C2-C4: 108.9
C1-C2-C5: 107.7
C3-C2-C4: 109.6
C3-C2-C5: 110.9
C4-C2-C5: 110.8
C2-C5-C6: 115.9
C5-C6-C7: 112.7
C6-C7-O8: 105.8
C7-O8-N9: 113.3
O8-N9-O10: 113.0
O8-N9-O11: 117.6
O10-N9-O11: 129.4